Enthalpies of isomers of C6H8BrFO2S, calculated (isolated molecules, 298.15 K, machine-learned potential, ±0.5 kcal/mol)

isomer	relative enthalpy (kcal/mol)
COC(=O)[C@H]1CS[C@H](F)[C@H]1Br	12.2
O=C(O)[C@H]1CSCC[C@]1(F)Br	0.0